Conformers (computed, isolated molecules, atoms numbered as in the SMILES, hydrogens last, from a machine-learned potential, ±0.4 kJ/mol)

Fc1ccc(CO/C=C\C2CCC2)cc1:

conformer: shape | ΔE (kJ/mol)
- 1: C4-C5-C6-O7 -29°; C5-C6-O7-C8 -70°; C6-O7-C8-C9 152°; C8-C9-C10-C11 131° | 0.00
- 2: C4-C5-C6-O7 -28°; C5-C6-O7-C8 -71°; C6-O7-C8-C9 167°; C8-C9-C10-C11 126° | 0.10
- 3: C4-C5-C6-O7 -46°; C5-C6-O7-C8 -70°; C6-O7-C8-C9 164°; C8-C9-C10-C11 -53° | 3.72
- 4: C4-C5-C6-O7 -24°; C5-C6-O7-C8 -178°; C6-O7-C8-C9 -166°; C8-C9-C10-C11 -52° | 7.30
- 5: C4-C5-C6-O7 79°; C5-C6-O7-C8 -177°; C6-O7-C8-C9 178°; C8-C9-C10-C11 -53° | 7.85

Fc1ccc(CO/C=C/[C@H]2CO2)cc1:

- 1: C4-C5-C6-O7 -37°; C5-C6-O7-C8 -74°; C6-O7-C8-C9 2°; C8-C9-C10-C11 157° | 0.00
- 2: C4-C5-C6-O7 147°; C5-C6-O7-C8 -73°; C6-O7-C8-C9 2°; C8-C9-C10-C11 -73° | 2.48
- 3: C4-C5-C6-O7 -151°; C5-C6-O7-C8 75°; C6-O7-C8-C9 -3°; C8-C9-C10-C11 -73° | 2.69
- 4: C4-C5-C6-O7 48°; C5-C6-O7-C8 69°; C6-O7-C8-C9 -164°; C8-C9-C10-C11 -71° | 7.13
- 5: C4-C5-C6-O7 -114°; C5-C6-O7-C8 68°; C6-O7-C8-C9 -162°; C8-C9-C10-C11 -71° | 7.28

Fc1ccc(CO/C=C/OC(F)(F)F)cc1:

- 1: C4-C5-C6-O7 -37°; C5-C6-O7-C8 -70°; C6-O7-C8-C9 0°; C8-C9-O10-C11 -121°; C9-O10-C11-F12 -177° | 0.00
- 2: C4-C5-C6-O7 -35°; C5-C6-O7-C8 -73°; C6-O7-C8-C9 5°; C8-C9-O10-C11 122°; C9-O10-C11-F12 176° | 0.85
- 3: C4-C5-C6-O7 91°; C5-C6-O7-C8 -180°; C6-O7-C8-C9 -1°; C8-C9-O10-C11 -177°; C9-O10-C11-F12 180° | 4.27
- 4: C4-C5-C6-O7 63°; C5-C6-O7-C8 67°; C6-O7-C8-C9 -159°; C8-C9-O10-C11 -125°; C9-O10-C11-F12 -57° | 5.77
- 5: C4-C5-C6-O7 47°; C5-C6-O7-C8 65°; C6-O7-C8-C9 179°; C8-C9-O10-C11 -122°; C9-O10-C11-F12 -58° | 6.08

Fc1ccc(CO/C=C\OC(F)(F)F)cc1:

- 1: C4-C5-C6-O7 150°; C5-C6-O7-C8 -70°; C6-O7-C8-C9 -8°; C8-C9-O10-C11 144°; C9-O10-C11-F12 -59° | 0.00
- 2: C4-C5-C6-O7 -147°; C5-C6-O7-C8 68°; C6-O7-C8-C9 -161°; C8-C9-O10-C11 144°; C9-O10-C11-F12 179° | 0.75
- 3: C4-C5-C6-O7 -135°; C5-C6-O7-C8 67°; C6-O7-C8-C9 -169°; C8-C9-O10-C11 166°; C9-O10-C11-F12 -60° | 1.30
- 4: C4-C5-C6-O7 135°; C5-C6-O7-C8 -65°; C6-O7-C8-C9 -169°; C8-C9-O10-C11 170°; C9-O10-C11-F12 62° | 1.84
- 5: C4-C5-C6-O7 -45°; C5-C6-O7-C8 -65°; C6-O7-C8-C9 -171°; C8-C9-O10-C11 -175°; C9-O10-C11-F12 -179° | 1.84

Fc1ccc(CO/C=C/c2ccco2)cc1:

- 1: C4-C5-C6-O7 149°; C5-C6-O7-C8 -74°; C6-O7-C8-C9 3°; C8-C9-C10-C11 -179° | 0.00
- 2: C4-C5-C6-O7 -88°; C5-C6-O7-C8 -180°; C6-O7-C8-C9 0°; C8-C9-C10-C11 180° | 0.36
- 3: C4-C5-C6-O7 -134°; C5-C6-O7-C8 67°; C6-O7-C8-C9 -174°; C8-C9-C10-C11 180° | 4.33
- 4: C4-C5-C6-O7 -48°; C5-C6-O7-C8 -68°; C6-O7-C8-C9 166°; C8-C9-C10-C11 179° | 4.51
- 5: C4-C5-C6-O7 -125°; C5-C6-O7-C8 69°; C6-O7-C8-C9 -179°; C8-C9-C10-C11 179° | 4.57

N#C/C=C/OCB(O)O:

- 1: C3-C4-O5-C6 0°; C4-O5-C6-B7 -180°; O5-C6-B7-O8 0°; C6-B7-O8-H14 0°; C6-B7-O9-H15 -180° | 0.00
- 2: C3-C4-O5-C6 174°; C4-O5-C6-B7 -88°; O5-C6-B7-O8 -5°; C6-B7-O8-H14 -1°; C6-B7-O9-H15 179° | 14.11
- 3: C3-C4-O5-C6 -3°; C4-O5-C6-B7 -70°; O5-C6-B7-O8 -22°; C6-B7-O8-H14 179°; C6-B7-O9-H15 175° | 23.07